# Bond lengths and angles, calculated (isolated molecules, atoms numbered as in the SMILES, hydrogens last)

## CO[C@@H](NC(=O)c1ccccc1)[C@@](C)(CS(C)(=O)=O)c1nnns1

bond: length (Å)
- C1-O2: 1.420
- O2-C3: 1.406
- C3-N4: 1.435
- N4-C5: 1.367
- C5=O6: 1.218
- C5-C7: 1.498
- C7:C8: 1.394
- C8:C9: 1.388
- C9:C10: 1.392
- C10:C11: 1.390
- C11:C12: 1.391
- C3-C13: 1.553
- C13-C14: 1.530
- C13-C15: 1.541
- C15-S16: 1.790
- S16-C17: 1.765
- S16=O18: 1.434
- S16=O19: 1.434
- C13-C20: 1.511
- C20:N21: 1.315
- N21:N22: 1.356
- N22:N23: 1.278
- N23:S24: 1.674
- C12:C7: 1.396
- S24:C20: 1.695
- C1-H25: 1.085
- C1-H26: 1.090
- C1-H27: 1.091
- C3-H28: 1.091
- N4-H29: 1.007
- C8-H30: 1.080
- C9-H31: 1.081
- C10-H32: 1.081
- C11-H33: 1.081
- C12-H34: 1.083
- C14-H35: 1.088
- C14-H36: 1.089
- C14-H37: 1.088
- C15-H38: 1.090
- C15-H39: 1.089
- C17-H40: 1.087
- C17-H41: 1.086
- C17-H42: 1.088

angle: value (degrees)
- C1-O2-C3: 112.7
- O2-C3-N4: 112.5
- O2-C3-C13: 105.4
- N4-C3-C13: 111.3
- C3-N4-C5: 122.8
- N4-C5-O6: 122.7
- N4-C5-C7: 115.3
- O6-C5-C7: 121.9
- C5-C7-C8: 117.2
- C5-C7-C12: 123.2
- C8-C7-C12: 119.6
- C7-C8-C9: 120.2
- C8-C9-C10: 120.0
- C9-C10-C11: 120.0

## CO[C@@H](NC(=O)c1ccccc1)[C@](C)(CS(C)(=O)=O)c1nnns1

bond: length (Å)
- C1-O2: 1.421
- O2-C3: 1.404
- C3-N4: 1.430
- N4-C5: 1.365
- C5=O6: 1.220
- C5-C7: 1.495
- C7:C8: 1.396
- C8:C9: 1.390
- C9:C10: 1.390
- C10:C11: 1.392
- C11:C12: 1.388
- C3-C13: 1.553
- C13-C14: 1.530
- C13-C15: 1.534
- C15-S16: 1.792
- S16-C17: 1.767
- S16=O18: 1.433
- S16=O19: 1.435
- C13-C20: 1.510
- C20:N21: 1.316
- N21:N22: 1.354
- N22:N23: 1.279
- N23:S24: 1.672
- C12:C7: 1.394
- S24:C20: 1.693
- C1-H25: 1.085
- C1-H26: 1.092
- C1-H27: 1.090
- C3-H28: 1.094
- N4-H29: 1.007
- C8-H30: 1.083
- C9-H31: 1.080
- C10-H32: 1.081
- C11-H33: 1.081
- C12-H34: 1.080
- C14-H35: 1.086
- C14-H36: 1.087
- C14-H37: 1.091
- C15-H38: 1.090
- C15-H39: 1.091
- C17-H40: 1.086
- C17-H41: 1.088
- C17-H42: 1.085

angle: value (degrees)
- C1-O2-C3: 112.8
- O2-C3-N4: 112.8
- O2-C3-C13: 106.6
- N4-C3-C13: 111.9
- C3-N4-C5: 122.1
- N4-C5-O6: 122.3
- N4-C5-C7: 115.6
- O6-C5-C7: 122.1
- C5-C7-C8: 123.1
- C5-C7-C12: 117.2
- C8-C7-C12: 119.7
- C7-C8-C9: 120.0
- C8-C9-C10: 120.1
- C9-C10-C11: 120.0